Calculated bond dissociation enthalpies (gas phase, 298.15 K, some bonds left out, from a machine-learned potential, ±0.6 kcal/mol):

CC(=O)Nc1ccc(C(C)=O)c(C(C)=O)c1:

| bond | radicals formed | bond dissociation enthalpy (kcal/mol) |
| --- | --- | --- |
| C-N | acetyl radical (C[C]=O) + CC(=O)c1ccc([NH])cc1C(C)=O | 84.3 |
| C-C | CC(=O)Nc1ccc([C]=O)c(C(C)=O)c1 + methyl radical ([CH3]) | 85.4 |
| C-C | methyl radical ([CH3]) + CC(=O)c1ccc(N[C]=O)cc1C(C)=O | 88.7 |
| C-C | CC(=O)Nc1c[c]c(C(C)=O)cc1 + acetyl radical (C[C]=O) | 93.0 |
| C-C | CC(=O)Nc1cc[c]c(C(C)=O)c1 + acetyl radical (C[C]=O) | 93.5 |
| C-H | [CH2]C(=O)c1ccc(NC(C)=O)cc1C(C)=O + hydrogen atom ([H]) | 96.8 |
| C-H | [CH2]C(=O)c1cc(NC(C)=O)ccc1C(C)=O + hydrogen atom ([H]) | 97.2 |
| C-H | [CH2]C(=O)Nc1ccc(C(C)=O)c(C(C)=O)c1 + hydrogen atom ([H]) | 97.9 |
| N-H | CC(=O)[N]c1ccc(C(C)=O)c(C(C)=O)c1 + hydrogen atom ([H]) | 98.0 |
| C-N | CC([NH])=O + CC(=O)c1c[c]ccc1C(C)=O | 111.2 |
| C-H | CC(=O)Nc1c[c]c(C(C)=O)c(C(C)=O)c1 + hydrogen atom ([H]) | 111.6 |
| C-H | CC(=O)Nc1[c]c(C(C)=O)c(C(C)=O)cc1 + hydrogen atom ([H]) | 112.4 |
| C-H | CC(=O)Nc1[c]cc(C(C)=O)c(C(C)=O)c1 + hydrogen atom ([H]) | 113.7 |

CC(=O)Nc1ccc(C)cc1Cl:

| bond | radicals formed | bond dissociation enthalpy (kcal/mol) |
| --- | --- | --- |
| C-N | acetyl radical (C[C]=O) + Cc1ccc([NH])c(Cl)c1 | 82.5 |
| C-C | methyl radical ([CH3]) + Cc1ccc(N[C]=O)c(Cl)c1 | 88.4 |
| C-H | [CH2]c1ccc(NC(C)=O)c(Cl)c1 + hydrogen atom ([H]) | 89.0 |
| N-H | CC(=O)[N]c1ccc(C)cc1Cl + hydrogen atom ([H]) | 97.7 |
| C-H | [CH2]C(=O)Nc1ccc(C)cc1Cl + hydrogen atom ([H]) | 97.9 |
| C-Cl | CC(=O)Nc1[c]cc(C)cc1 + chlorine atom ([Cl]) | 98.2 |
| C-C | CC(=O)Nc1cc[c]cc1Cl + methyl radical ([CH3]) | 104.1 |
| C-N | CC([NH])=O + Cc1cc[c]c(Cl)c1 | 112.4 |
| C-H | CC(=O)Nc1c[c]c(C)cc1Cl + hydrogen atom ([H]) | 113.0 |
| C-H | CC(=O)Nc1[c]cc(C)cc1Cl + hydrogen atom ([H]) | 113.1 |
| C-H | CC(=O)Nc1ccc(C)[c]c1Cl + hydrogen atom ([H]) | 114.1 |

CC(=O)Nc1ccc(C2CC2)c(F)c1:

| bond | radicals formed | bond dissociation enthalpy (kcal/mol) |
| --- | --- | --- |
| C-N | acetyl radical (C[C]=O) + [NH]c1ccc(C2CC2)c(F)c1 | 81.9 |
| C-C | methyl radical ([CH3]) + O=[C]Nc1ccc(C2CC2)c(F)c1 | 88.0 |
| N-H | CC(=O)[N]c1ccc(C2CC2)c(F)c1 + hydrogen atom ([H]) | 94.9 |
| C-H | CC(=O)Nc1ccc([C]2CC2)c(F)c1 + hydrogen atom ([H]) | 97.5 |
| C-H | [CH2]C(=O)Nc1ccc(C2CC2)c(F)c1 + hydrogen atom ([H]) | 98.1 |
| C-H | CC(=O)Nc1ccc(C2[CH]C2)c(F)c1 + hydrogen atom ([H]) | 108.5 |
| C-N | CC([NH])=O + Fc1c[c]ccc1C1CC1 | 110.0 |
| C-H | CC(=O)Nc1c[c]c(C2CC2)c(F)c1 + hydrogen atom ([H]) | 112.5 |
| C-H | CC(=O)Nc1[c]cc(C2CC2)c(F)c1 + hydrogen atom ([H]) | 113.6 |
| C-C | CC(=O)Nc1cc[c]c(F)c1 + [CH]1CC1 | 115.2 |
| C-H | CC(=O)Nc1[c]c(F)c(C2CC2)cc1 + hydrogen atom ([H]) | 115.7 |
| C-F | CC(=O)Nc1c[c]c(C2CC2)cc1 + fluorine atom ([F]) | 125.6 |

CC(=O)Nc1ccc(CN)c(C#N)c1:

| bond | radicals formed | bond dissociation enthalpy (kcal/mol) |
| --- | --- | --- |
| C-N | [CH2]c1ccc(NC(C)=O)cc1C#N + amino radical ([NH2]) | 72.5 |
| C-H | CC(=O)Nc1ccc([CH]N)c(C#N)c1 + hydrogen atom ([H]) | 78.3 |
| C-N | acetyl radical (C[C]=O) + N#Cc1cc([NH])ccc1CN | 83.7 |
| C-C | methyl radical ([CH3]) + N#Cc1cc(N[C]=O)ccc1CN | 88.7 |
| N-H | CC(=O)[N]c1ccc(CN)c(C#N)c1 + hydrogen atom ([H]) | 97.2 |
| C-H | [CH2]C(=O)Nc1ccc(CN)c(C#N)c1 + hydrogen atom ([H]) | 98.0 |
| C-C | CC(=O)Nc1cc[c]c(C#N)c1 + [CH2]N | 98.7 |
| N-H | CC(=O)Nc1ccc(C[NH])c(C#N)c1 + hydrogen atom ([H]) | 101.4 |
| C-N | CC([NH])=O + N#Cc1c[c]ccc1CN | 110.3 |
| C-H | CC(=O)Nc1c[c]c(CN)c(C#N)c1 + hydrogen atom ([H]) | 113.1 |
| C-H | CC(=O)Nc1[c]cc(CN)c(C#N)c1 + hydrogen atom ([H]) | 113.2 |
| C-H | CC(=O)Nc1[c]c(C#N)c(CN)cc1 + hydrogen atom ([H]) | 114.4 |
| C-C | CC(=O)Nc1c[c]c(CN)cc1 + [C]#N | 134.3 |

CC(=O)Nc1ccc(N(C)C)cc1NC(C)=O:

| bond | radicals formed | bond dissociation enthalpy (kcal/mol) |
| --- | --- | --- |
| C-N | C[N]c1ccc(NC(C)=O)c(NC(C)=O)c1 + methyl radical ([CH3]) | 69.0 |
| C-N | acetyl radical (C[C]=O) + CC(=O)Nc1cc(N(C)C)ccc1[NH] | 73.6 |
| C-N | CC(=O)Nc1ccc(N(C)C)cc1[NH] + acetyl radical (C[C]=O) | 82.8 |
| N-H | CC(=O)[N]c1ccc(N(C)C)cc1NC(C)=O + hydrogen atom ([H]) | 85.1 |
| C-C | CC(=O)Nc1ccc(N(C)C)cc1N[C]=O + methyl radical ([CH3]) | 88.3 |
| C-C | methyl radical ([CH3]) + CC(=O)Nc1cc(N(C)C)ccc1N[C]=O | 89.2 |
| C-H | [CH2]N(C)c1ccc(NC(C)=O)c(NC(C)=O)c1 + hydrogen atom ([H]) | 89.9 |
| N-H | CC(=O)[N]c1cc(N(C)C)ccc1NC(C)=O + hydrogen atom ([H]) | 90.4 |
| C-N | CC(=O)Nc1c[c]ccc1NC(C)=O + C[N]C | 95.6 |
| C-H | [CH2]C(=O)Nc1cc(N(C)C)ccc1NC(C)=O + hydrogen atom ([H]) | 97.8 |
| C-H | [CH2]C(=O)Nc1ccc(N(C)C)cc1NC(C)=O + hydrogen atom ([H]) | 97.9 |
| C-H | CC(=O)Nc1[c]c(N(C)C)ccc1NC(C)=O + hydrogen atom ([H]) | 111.2 |
| C-H | CC(=O)Nc1c[c]c(N(C)C)cc1NC(C)=O + hydrogen atom ([H]) | 112.1 |
| C-N | CC([NH])=O + CC(=O)Nc1[c]ccc(N(C)C)c1 | 112.4 |
| C-N | CC(=O)Nc1[c]cc(N(C)C)cc1 + CC([NH])=O | 112.6 |
| C-H | CC(=O)Nc1[c]cc(N(C)C)cc1NC(C)=O + hydrogen atom ([H]) | 112.8 |

CC(=O)Nc1ccc(OC(C)=O)c(N)c1:

| bond | radicals formed | bond dissociation enthalpy (kcal/mol) |
| --- | --- | --- |
| C-O | CC(=O)Nc1ccc([O])c(N)c1 + acetyl radical (C[C]=O) | 64.5 |
| C-N | acetyl radical (C[C]=O) + CC(=O)Oc1ccc([NH])cc1N | 82.7 |
| C-C | methyl radical ([CH3]) + CC(=O)Oc1ccc(N[C]=O)cc1N | 87.8 |
| N-H | CC(=O)Nc1ccc(OC(C)=O)c([NH])c1 + hydrogen atom ([H]) | 91.6 |
| C-C | CC(=O)Nc1ccc(O[C]=O)c(N)c1 + methyl radical ([CH3]) | 93.0 |
| N-H | CC(=O)[N]c1ccc(OC(C)=O)c(N)c1 + hydrogen atom ([H]) | 95.4 |
| C-H | [CH2]C(=O)Oc1ccc(NC(C)=O)cc1N + hydrogen atom ([H]) | 98.1 |
| C-H | [CH2]C(=O)Nc1ccc(OC(C)=O)c(N)c1 + hydrogen atom ([H]) | 98.1 |
| C-O | CC(=O)Nc1cc[c]c(N)c1 + CC([O])=O | 101.0 |
| C-N | CC(=O)Nc1c[c]c(OC(C)=O)cc1 + amino radical ([NH2]) | 106.1 |
| C-N | CC([NH])=O + CC(=O)Oc1cc[c]cc1N | 109.9 |
| C-H | CC(=O)Nc1c[c]c(OC(C)=O)c(N)c1 + hydrogen atom ([H]) | 113.9 |
| C-H | CC(=O)Nc1[c]c(N)c(OC(C)=O)cc1 + hydrogen atom ([H]) | 114.0 |
| C-H | CC(=O)Nc1[c]cc(OC(C)=O)c(N)c1 + hydrogen atom ([H]) | 114.2 |

CC(=O)Nc1ccc(S)c(-c2ccccc2)c1:

| bond | radicals formed | bond dissociation enthalpy (kcal/mol) |
| --- | --- | --- |
| S-H | CC(=O)Nc1ccc([S])c(-c2ccccc2)c1 + hydrogen atom ([H]) | 79.3 |
| C-N | acetyl radical (C[C]=O) + [NH]c1ccc(S)c(-c2ccccc2)c1 | 81.0 |
| C-S | CC(=O)Nc1cc[c]c(-c2ccccc2)c1 + sulfanyl radical ([SH]) | 86.9 |
| C-C | methyl radical ([CH3]) + O=[C]Nc1ccc(S)c(-c2ccccc2)c1 | 87.9 |
| N-H | CC(=O)[N]c1ccc(S)c(-c2ccccc2)c1 + hydrogen atom ([H]) | 93.6 |
| C-H | [CH2]C(=O)Nc1ccc(S)c(-c2ccccc2)c1 + hydrogen atom ([H]) | 97.8 |
| C-N | CC([NH])=O + Sc1cc[c]cc1-c1ccccc1 | 109.9 |
| C-H | CC(=O)Nc1ccc(S)c(-c2[c]cccc2)c1 + hydrogen atom ([H]) | 112.1 |
| C-H | CC(=O)Nc1ccc(S)c(-c2c[c]ccc2)c1 + hydrogen atom ([H]) | 112.6 |
| C-H | CC(=O)Nc1ccc(S)c(-c2cc[c]cc2)c1 + hydrogen atom ([H]) | 112.9 |
| C-H | CC(=O)Nc1c[c]c(S)c(-c2ccccc2)c1 + hydrogen atom ([H]) | 113.0 |
| C-H | CC(=O)Nc1[c]c(-c2ccccc2)c(S)cc1 + hydrogen atom ([H]) | 113.0 |
| C-H | CC(=O)Nc1[c]cc(S)c(-c2ccccc2)c1 + hydrogen atom ([H]) | 113.2 |
| C-C | CC(=O)Nc1c[c]c(S)cc1 + phenyl radical ([c]1ccccc1) | 117.3 |

CC(=O)Oc1cc(C#N)ccc1O:

| bond | radicals formed | bond dissociation enthalpy (kcal/mol) |
| --- | --- | --- |
| C-O | acetyl radical (C[C]=O) + N#Cc1ccc(O)c([O])c1 | 70.5 |
| O-H | CC(=O)Oc1cc(C#N)ccc1[O] + hydrogen atom ([H]) | 89.3 |
| C-C | methyl radical ([CH3]) + N#Cc1ccc(O)c(O[C]=O)c1 | 95.5 |
| C-H | [CH2]C(=O)Oc1cc(C#N)ccc1O + hydrogen atom ([H]) | 98.5 |
| C-O | CC([O])=O + N#Cc1c[c]c(O)cc1 | 101.5 |
| C-O | CC(=O)Oc1[c]ccc(C#N)c1 + hydroxyl radical ([OH]) | 114.2 |
| C-H | CC(=O)Oc1cc(C#N)[c]cc1O + hydrogen atom ([H]) | 115.0 |
| C-H | CC(=O)Oc1cc(C#N)c[c]c1O + hydrogen atom ([H]) | 115.6 |
| C-H | CC(=O)Oc1[c]c(C#N)ccc1O + hydrogen atom ([H]) | 116.1 |
| C-C | CC(=O)Oc1c[c]ccc1O + [C]#N | 134.8 |